## Bonds broken and formed (computed, gas phase, 298.15 K, bond dissociation enthalpies in kJ/mol, from a machine-learned potential, ±2 kJ/mol)

CC(=O)C(O)C(N)=O + Br (hydrogen bromide) → NC(=O)C(O)C(=O)Br + C (methane); broken C-C in CC(=O)C(O)C(N)=O 373, Br-H in Br (hydrogen bromide) 365; formed C-Br in NC(=O)C(O)C(=O)Br 287, C-H in C (methane) 438; ΔH 738 - 725 = 13 kJ/mol

COCCCOC + CCl (chloromethane) → COCC(C)COC + Cl (hydrogen chloride); broken C-H in COCCCOC 425, C-Cl in CCl (chloromethane) 350; formed C-C in COCC(C)COC 381, H-Cl in Cl (hydrogen chloride) 431; ΔH 775 - 812 = -37 kJ/mol